## Enthalpies of isomers, calculated (isolated molecules, 298.15 K)

### C4H10O4S (±0.4 kcal/mol)

isomer: ΔH relative to the lowest isomer listed (kcal/mol)
C[C@@H](O)[C@H](O)S(C)(=O)=O: 0.0
CS(=O)(=O)C[C@@H](O)CO: 3.7
C[S@@](=O)CC(O)(O)CO: 6.1
CO[C@@H](O)CS(C)(=O)=O: 6.6
C[S@@](=O)C(O)(O)CCO: 7.8
CO[C@@](C)(O)S(C)(=O)=O: 8.1
COC(O)(O)C[S@@](C)=O: 8.2
CO[C@@](O)(CO)[S@](C)=O: 20.4

### C12H11BrN6 (±0.8 kcal/mol)

Brc1n[nH]c(NCCc2ccc3nccnc3c2)n1: 0.0
Br[C@@H]1CCc2nncc(/N=N/c3cnccn3)c2C1: 47.8

### C14H21N5O2 (±0.3 kcal/mol)

NCN1C[C@@H](NC(=O)c2ccncc2NO)C[C@@H]2CC[C@@H]21: 0.0
NCN1C[C@@H](NC(=O)c2ccncc2NO)C[C@H]2CC[C@H]21: 0.9
NCN1C[C@@H](NC(=O)c2ccncc2NO)C[C@@H]2CC[C@H]21: 6.3
NCN1C[C@@H](NC(=O)c2ccncc2NO)C[C@H]2CC[C@@H]21: 6.3

### C11H11ClN2O2 (±0.3 kcal/mol)

CC(=O)NCC(=O)/N=C/c1ccc(Cl)cc1: 0.0
CC(=O)NCC(=O)/N=C\c1ccc(Cl)cc1: 2.3

### C5H11NO (±0.17 kcal/mol)

C/C=N/CCOC: 0.0
C/C=N\CCOC: 3.2

### C15H15N5O (±0.9 kcal/mol)

O[C@@H](c1cccnn1)c1cnncc1CCc1ccc[nH]1: 0.0
C#Cc1nnc(C[C@@H]2CCCc3ncncc32)nc1OC: 8.9

### C6H11NO2S (±0.5 kcal/mol)

CS(=O)(=O)[C@@H]1CCC=C1N: 0.0
C[S@@](=O)[C@H]1CC[C@@H]1C(N)=O: 5.3
CN(C)C1=CCCS1(=O)=O: 19.2
CS(=O)(=O)/C=C(\N)C1CC1: 20.9
CS(=O)(=O)/C(=C\N)C1CC1: 23.5
CS(=O)(=O)C1=C[C@@H](CN)C1: 36.1
CS(=O)(=O)[C@H]1[C@@H]2[C@@H](CN)[C@@H]21: 51.9
CN(C)C1=C[C@@H]1S(C)(=O)=O: 56.5

### C5H13NO2 (±0.4 kcal/mol)

CC(C)C(O)(O)CN: 0.0
CCCC(O)(O)CN: 1.0
NC[C@@H](CO)CCO: 16.6
COCC[C@@H](O)CN: 24.2
COC(C)(CN)OC: 26.8
CN(C)C(CO)CO: 28.6
CN(C)COCCO: 33.9
COO[C@@H](C)CCN: 78.2